**Computed geometry and vibrations of C=CCOC(=S)CCCl, C6H9ClOS (gas phase, Å, at the energy minimum)**

18
C=CCOC(=S)CCCl C6H9ClOS
H 2.779 -0.326 -0.481
H 4.372 0.048 1.334
C 1.182 0.948 0.328
H -3.292 -0.034 -1.442
O 0.204 -0.104 0.210
H -3.369 -1.813 -1.434
C 2.522 0.304 0.363
C 3.391 0.499 1.351
H -2.661 -0.991 0.770
H 3.143 1.123 2.200
C -1.071 0.245 0.110
H -1.322 -1.868 0.003
H 1.062 1.610 -0.532
Cl -1.607 -1.006 -2.752
H 0.979 1.523 1.230
S -1.651 1.769 0.145
C -1.942 -0.976 -0.051
C -2.717 -0.950 -1.353

Vibrational wavenumbers, cm⁻¹: 18, 65, 68, 80, 162, 190, 222, 302, 360, 372, 451, 535, 625, 650, 693, 749, 916, 940, 956, 959, 997, 1003, 1021, 1074, 1155, 1187, 1223, 1247, 1266, 1315, 1320, 1354, 1368, 1401, 1468, 1472, 1485, 1498, 1701, 3054, 3060, 3099, 3110, 3123, 3148, 3166, 3173, 3244
Zero-point energy: 371.1 kJ/mol
Entropy at 298.15 K (vibrations below 60 cm^-1 counted as 60): 431.2 J/(mol K)
Rotational constants (GHz): 1.680, 0.617, 0.510